Computed conformers (gas phase, atoms numbered as in the SMILES, hydrogens last, ±0.4 kJ/mol):

O=S(=O)(NB(O)O)[C@@H]1C[C@@H](B(O)O)C[C@@H]1C(F)F

conformer: shape, ΔE (kJ/mol)
- 1: O1-S2-N4-B5 -18°; S2-N4-B5-O6 5°; N4-B5-O6-H20 6°; N4-B5-O7-H21 -177°; O1-S2-C8-C9 50°; hydrogen bond O6-H···O1 1.93 Å, 0.0
- 2: O1-S2-N4-B5 138°; S2-N4-B5-O6 177°; N4-B5-O6-H20 -5°; N4-B5-O7-H21 -9°; O1-S2-C8-C9 -65°; hydrogen bond O7-H···O3 1.90 Å, 12.1
- 3: O1-S2-N4-B5 -149°; S2-N4-B5-O6 -176°; N4-B5-O6-H20 -177°; N4-B5-O7-H21 7°; O1-S2-C8-C9 -178°; hydrogen bond O7-H···O3 1.91 Å, 15.1
- 4: O1-S2-N4-B5 -174°; S2-N4-B5-O6 172°; N4-B5-O6-H20 175°; N4-B5-O7-H21 174°; O1-S2-C8-C9 64°, 22.1
- 5: O1-S2-N4-B5 -38°; S2-N4-B5-O6 -15°; N4-B5-O6-H20 173°; N4-B5-O7-H21 175°; O1-S2-C8-C9 -63°, 25.0

O=S(=O)(NB(O)O)[C@@H]1C[C@@H](B(O)O)C[C@H]1C(F)F

- 1: O1-S2-N4-B5 -13°; S2-N4-B5-O6 -177°; N4-B5-O6-H20 -177°; N4-B5-O7-H21 6°; O1-S2-C8-C9 49°; hydrogen bond O7-H···O1 1.92 Å, 0.0
- 2: O1-S2-N4-B5 -157°; S2-N4-B5-O6 9°; N4-B5-O6-H20 7°; N4-B5-O7-H21 -178°; O1-S2-C8-C9 64°; hydrogen bond O6-H···O3 1.94 Å, 2.7
- 3: O1-S2-N4-B5 -146°; S2-N4-B5-O6 -176°; N4-B5-O6-H20 -177°; N4-B5-O7-H21 8°; O1-S2-C8-C9 179°; hydrogen bond O7-H···O3 1.90 Å, 10.6
- 4: O1-S2-N4-B5 -144°; S2-N4-B5-O6 -178°; N4-B5-O6-H20 -177°; N4-B5-O7-H21 7°; O1-S2-C8-C9 176°; hydrogen bond O7-H···O3 1.91 Å, 15.7
- 5: O1-S2-N4-B5 153°; S2-N4-B5-O6 175°; N4-B5-O6-H20 177°; N4-B5-O7-H21 -8°; O1-S2-C8-C9 47°; hydrogen bond O7-H···O3 1.93 Å, 20.3

O=S(=O)(NB(O)O)[C@@H]1C[C@H](B(O)O)C[C@@H]1C(F)F

- 1: O1-S2-N4-B5 -152°; S2-N4-B5-O6 -174°; N4-B5-O6-H20 -177°; N4-B5-O7-H21 7°; O1-S2-C8-C9 73°; hydrogen bond O7-H···O3 1.94 Å; hydrogen bond O13-H···O1 1.95 Å, 0.0
- 2: O1-S2-N4-B5 43°; S2-N4-B5-O6 15°; N4-B5-O6-H20 -174°; N4-B5-O7-H21 -176°; O1-S2-C8-C9 178°; hydrogen bond O12-H···O3 1.89 Å, 32.9
- 3: O1-S2-N4-B5 43°; S2-N4-B5-O6 -167°; N4-B5-O6-H20 -175°; N4-B5-O7-H21 -174°; O1-S2-C8-C9 -178°; hydrogen bond O13-H···O3 1.92 Å, 41.3
- 4: O1-S2-N4-B5 43°; S2-N4-B5-O6 -170°; N4-B5-O6-H20 -175°; N4-B5-O7-H21 -173°; O1-S2-C8-C9 179°, 41.6
- 5: O1-S2-N4-B5 174°; S2-N4-B5-O6 -169°; N4-B5-O6-H20 -175°; N4-B5-O7-H21 -174°; O1-S2-C8-C9 48°, 47.4

O=S(=O)(NC#Cc1nnn[nH]1)[C@@H]1C[C@@H]2CCC[C@]23CSCC[C@@H]3O1

- 1: O1-S2-N4-C5 55°; O1-S2-C12-C13 -19°; S2 on C12 equatorial; C15 on C14 equatorial; C17 on C18 equatorial; C19 on C18 axial; C22 on C23 equatorial; C17 on C18 axial; C14 on C18 equatorial; O24 on C23 axial, 0.0
- 2: O1-S2-N4-C5 -177°; O1-S2-C12-C13 -57°; S2 on C12 equatorial; C15 on C14 equatorial; C17 on C18 equatorial; C19 on C18 axial; C22 on C23 equatorial; C17 on C18 axial; C14 on C18 equatorial; O24 on C23 axial, 1.4
- 3: O1-S2-N4-C5 175°; O1-S2-C12-C13 -74°; S2 on C12 equatorial; C15 on C14 equatorial; C17 on C18 equatorial; C19 on C18 axial; C22 on C23 equatorial; C17 on C18 axial; C14 on C18 equatorial; O24 on C23 axial, 10.4
- 4: O1-S2-N4-C5 173°; O1-S2-C12-C13 64°; S2 on C12 equatorial; C15 on C14 equatorial; C17 on C18 equatorial; C19 on C18 axial; C22 on C23 equatorial; C17 on C18 axial; C14 on C18 equatorial; O24 on C23 axial, 11.5
- 5: O1-S2-N4-C5 -159°; O1-S2-C12-C13 -39°; S2 on C12 equatorial; C15 on C14 equatorial; C17 on C18 equatorial; C19 on C18 axial; C22 on C23 equatorial; C17 on C18 axial; C14 on C18 equatorial; O24 on C23 axial, 15.5

O=S(=O)(NC#Cc1nsc(F)n1)c1nnc(B(O)O/C=N/O)s1

- 1: O1-S2-N4-C5 -176°; O1-S2-C13-N14 64°; N15-C16-B17-O18 -180°; C16-B17-O18-H25 180°; C16-B17-O19-C20 -180°; hydrogen bond O18-H···N21 1.91 Å, 0.0
- 2: O1-S2-N4-C5 -173°; O1-S2-C13-N14 56°; N15-C16-B17-O18 180°; C16-B17-O18-H25 -180°; C16-B17-O19-C20 -1°, 12.7
- 3: O1-S2-N4-C5 36°; O1-S2-C13-N14 68°; N15-C16-B17-O18 -1°; C16-B17-O18-H25 0°; C16-B17-O19-C20 179°, 18.0
- 4: O1-S2-N4-C5 -170°; O1-S2-C13-N14 48°; N15-C16-B17-O18 -161°; C16-B17-O18-H25 4°; C16-B17-O19-C20 -178°, 29.3
- 5: O1-S2-N4-C5 -169°; O1-S2-C13-N14 53°; N15-C16-B17-O18 -160°; C16-B17-O18-H25 4°; C16-B17-O19-C20 -178°, 29.4

O=S(=O)(N/C(=N/O)c1cc2cnsc2cc1S)c1cncnn1

- 1: O1-S2-N4-C5 -59°; S2-N4-C5-N6 -137°; C5-N6-O7-H25 175°; N4-C5-C8-C9 58°; C15-C16-S17-H29 136°, 0.0
- 2: O1-S2-N4-C5 61°; S2-N4-C5-N6 -3°; C5-N6-O7-H25 -180°; N4-C5-C8-C9 118°; C15-C16-S17-H29 153°, 4.9
- 3: O1-S2-N4-C5 162°; S2-N4-C5-N6 21°; C5-N6-O7-H25 179°; N4-C5-C8-C9 68°; C15-C16-S17-H29 136°, 8.0
- 4: O1-S2-N4-C5 -170°; S2-N4-C5-N6 0°; C5-N6-O7-H25 172°; N4-C5-C8-C9 64°; C15-C16-S17-H29 133°, 8.2